Tautomers, computed (gas phase, 298.15 K, machine-learned potential, ±0.4 kcal/mol)

tautomer A: tautomer B; ΔH (A to B) (kcal/mol); ΔG (A to B) (kcal/mol)
- CC(C=[N+]([O-])O)C(=O)O: CC(C[N+](=O)[O-])C(=O)O; -12.7; -12.6
- CC(C=[N+]([O-])O)=C(O)O: CC(C[N+](=O)[O-])C(=O)O; -23.2; -23.7
- CC(C[N+](=O)[O-])=C(O)O: CC(C[N+](=O)[O-])C(=O)O; -19.6; -20.1
- CS(=O)(=O)CCCCC=C(O)O: CS(=O)(=O)CCCCCC(=O)O; -22.7; -22.9
- N=C(O)c1cccc(NCC2CC2)c1: NC(=O)c1cccc(NCC2CC2)c1; -11.5; -11.8
- C[Si](C)(C)c1cnc[nH]1: C[Si](C)(C)c1c[nH]cn1; 2.2; 2.3
- CCCNS(=O)(=O)C1=CC=CC(=S)C1: CCCNS(=O)(=O)c1cccc(S)c1; -23.7; -23.8
- CP(C)(=O)CCCC=CO: CP(C)(=O)CCCCC=O; -1.1; -2.1